Calculated heats of reaction (isolated molecules, 298.15 K, machine-learned potential, ±2 kJ/mol):

reaction: type; reaction enthalpy (kJ/mol); Gibbs energy of reaction (kJ/mol); log10 K
c1c[nH]c(C2CC2)c1 + [H][H] → CC(C)c1ccc[nH]1: opening of the three-membered ring with hydrogen; -153.8; -120.7; 21.1